Conformers (computed, isolated molecules, atoms numbered as in the SMILES, hydrogens last, ±0.1 kcal/mol):

O=C(c1nnc2c(n1)OCCC2)[C@H]1CC[C@@H]2NCN[C@@H]2C1

conformer: shape | ΔE (kcal/mol)
1: O1-C2-C3-N4 167°; O1-C2-C13-C14 -17°; C2 on C13 equatorial; N17 on C16 equatorial; N19 on C20 axial | 0.00
2: O1-C2-C3-N4 -180°; O1-C2-C13-C14 -97°; C2 on C13 equatorial; N17 on C16 equatorial; N19 on C20 axial | 0.12
3: O1-C2-C3-N4 -15°; O1-C2-C13-C14 -17°; C2 on C13 equatorial; N17 on C16 equatorial; N19 on C20 axial | 1.07
4: O1-C2-C3-N4 0°; O1-C2-C13-C14 -99°; C2 on C13 equatorial; N17 on C16 equatorial; N19 on C20 axial | 1.36
5: O1-C2-C3-N4 170°; O1-C2-C13-C14 -19°; C2 on C13 equatorial; N17 on C16 equatorial; N19 on C20 axial | 1.39

O=C(c1nnc[nH]1)[C@]12CCCCC[C@H]1CCCCN2/C=N/O

1: O1-C2-C3-N4 -176°; O1-C2-C8-C9 124°; C18-N19-C20-N21 -2°; C20-N21-O22-H45 177° | 0.00
2: O1-C2-C3-N4 -174°; O1-C2-C8-C9 108°; C18-N19-C20-N21 9°; C20-N21-O22-H45 178° | 0.41
3: O1-C2-C3-N4 -162°; O1-C2-C8-C9 104°; C18-N19-C20-N21 -173°; C20-N21-O22-H45 -168° | 1.71
4: O1-C2-C3-N4 -164°; O1-C2-C8-C9 105°; C18-N19-C20-N21 -161°; C20-N21-O22-H45 -167° | 2.25
5: O1-C2-C3-N4 -30°; O1-C2-C8-C9 116°; C18-N19-C20-N21 -17°; C20-N21-O22-H45 -174° | 2.74

O=C(c1nnc[nH]1)[C@]12CCCCC[C@H]1CCCCN2/C=N\O

1: O1-C2-C3-N4 -47°; O1-C2-C8-C9 124°; C18-N19-C20-N21 -55°; C20-N21-O22-H45 -178°; hydrogen bond N7-H···O22 2.06 Å | 0.00
2: O1-C2-C3-N4 -178°; O1-C2-C8-C9 -122°; C18-N19-C20-N21 47°; C20-N21-O22-H45 176° | 1.01
3: O1-C2-C3-N4 -179°; O1-C2-C8-C9 -103°; C18-N19-C20-N21 56°; C20-N21-O22-H45 177° | 1.46
4: O1-C2-C3-N4 -177°; O1-C2-C8-C9 -116°; C18-N19-C20-N21 47°; C20-N21-O22-H45 177° | 1.61
5: O1-C2-C3-N4 168°; O1-C2-C8-C9 110°; C18-N19-C20-N21 -65°; C20-N21-O22-H45 -32°; hydrogen bond O22-H···N4 1.96 Å | 2.38